Computed deprotonation enthalpies (gas phase, 298.15 K, from a machine-learned potential, ±2 kJ/mol)

CC(C)c1cccc(NCN(C)C)c1:

{"ion_formed": "CC(C)c1cccc([N-]CN(C)C)c1", "atom": "N", "deprotonation_enthalpy_kj_per_mol": 1516.4}

CC(C)c1cccc(NCO)c1:

{"ion_formed": "CC(C)c1cccc([N-]CO)c1", "atom": "N", "deprotonation_enthalpy_kj_per_mol": 1503.6}
{"ion_formed": "CC(C)c1cccc(NC[O-])c1", "atom": "O", "deprotonation_enthalpy_kj_per_mol": 1522.5}